Reaction enthalpies from bond strengths, calculated (isolated molecules, 298.15 K, bond dissociation enthalpies in kJ/mol, machine-learned potential, ±2 kJ/mol)

CC(=O)CC=CC1CO1 + OO -> OC=CC1CO1 + CC(=O)CO
Broken: C-C in CC(=O)CC=CC1CO1 401.9, O-O in OO 209.5
Formed: C-O in OC=CC1CO1 474.3, C-O in CC(=O)CO 378.1
ΔH = 611.4 - 852.4 = -241.0 kJ/mol